## Calculated conformers of C=CC[C@H](C=C)C[C@@H](Br)C=C (isolated molecules, atoms numbered as in the SMILES, hydrogens last, ±0.1 kcal/mol)

conformer,shape,ΔE (kcal/mol)
1,C1-C2-C3-C4 116°; C2-C3-C4-C5 63°; C3-C4-C5-C6 119°; C3-C4-C7-C8 -173°; C4-C7-C8-Br9 64°,0.00
2,C1-C2-C3-C4 -7°; C2-C3-C4-C5 -68°; C3-C4-C5-C6 135°; C3-C4-C7-C8 -177°; C4-C7-C8-Br9 64°,0.10
3,C1-C2-C3-C4 -122°; C2-C3-C4-C5 -171°; C3-C4-C5-C6 -13°; C3-C4-C7-C8 179°; C4-C7-C8-Br9 59°,0.86
4,C1-C2-C3-C4 111°; C2-C3-C4-C5 -173°; C3-C4-C5-C6 -14°; C3-C4-C7-C8 175°; C4-C7-C8-Br9 58°,1.06
5,C1-C2-C3-C4 -129°; C2-C3-C4-C5 -161°; C3-C4-C5-C6 -117°; C3-C4-C7-C8 -72°; C4-C7-C8-Br9 178°,1.41